**Geometry (calculated, gas phase, Å, at the energy minimum)**

13
C4H7NO
N -0.5303 0.5119 -0.0760
C -0.3807 0.9330 -1.4610
O 2.0427 -0.3299 2.2712
H 0.1335 0.3042 2.4583
H -1.3626 1.1751 -1.8621
H -0.8510 -1.5266 -0.7650
H 0.0753 0.1588 -2.0891
C 0.5613 -0.3299 0.4151
C -0.7879 -0.8970 0.1146
C 0.9446 -0.0990 1.8266
H 0.2408 1.8248 -1.4963
H -1.4562 -1.1494 0.9258
H 1.3705 -0.5761 -0.2620
SMILES: C[N@@]1C[C@@H]1C=O